Distorted molecules, calculated positions (Å) and forces (eV/Å, ±0.009). Atoms in the order of the SMILES, hydrogens last

**O=CCO/C=C/c1ccccc1**

Energy above the relaxed shape: 6.417 eV

{"atoms": ["O", "C", "C", "O", "C", "C", "C", "C", "C", "C", "C", "C", "H", "H", "H", "H", "H", "H", "H", "H", "H", "H"],
 "positions": [[-3.895, 0.959, 1.159], [-3.449, 0.034, 1.16], [-3.295, -0.936, -0.011], [-2.242, -1.877, 0.123], [-0.968, -1.405, 0.097], [-0.604, -0.268, -0.203], [0.803, 0.206, -0.144], [1.269, 1.56, 0.145], [2.568, 1.779, -0.109], [3.603, 1.032, -0.406], [3.196, -0.17, -0.637], [1.802, -0.813, -0.592], [-2.814, -0.337, 2.145], [-2.941, -0.284, -0.952], [-4.151, -1.495, -0.096], [-0.224, -2.323, 0.236], [-1.298, 0.601, -0.265], [0.311, 2.284, 0.252], [2.696, 2.962, 0.167], [4.706, 1.374, -0.396], [4.017, -1.131, -0.781], [1.521, -1.757, -0.835]],
 "forces": [[-11.836, 22.96, -0.564], [13.229, -22.642, 2.374], [3.708, 2.204, -2.196], [-0.474, -0.424, 0.962], [-1.025, -9.225, 1.343], [2.398, 9.448, -0.384], [2.131, -2.723, -1.673], [-5.39, -3.061, -1.392], [-1.736, 10.252, 3.09], [4.386, 1.42, 0.026], [-0.429, -12.243, -1.538], [1.924, 9.107, 2.315], [-0.922, -0.13, -1.359], [-1.756, -1.226, 1.652], [-2.078, -1.135, -0.749], [-1.706, 2.197, -0.086], [0.253, -0.921, -0.115], [3.088, -1.075, 0.123], [0.551, -2.599, -0.943], [-2.204, -0.609, -0.154], [-1.948, 2.979, 0.055], [-0.164, -2.556, -0.788]]}

**CC#C[C@H](C=O)/C=C\[C@H]1CO1**

Energy above the relaxed shape: 1.666 eV

{"atoms": ["C", "C", "C", "C", "C", "O", "C", "C", "C", "C", "O", "H", "H", "H", "H", "H", "H", "H", "H", "H", "H"],
 "positions": [[1.72, 3.769, -1.453], [1.06, 2.552, -0.99], [0.588, 1.657, -0.669], [-0.138, 0.325, -0.13], [-1.135, 0.736, 0.955], [-1.236, 0.209, 2.03], [0.846, -0.71, 0.345], [0.636, -2.025, 0.406], [-0.594, -2.766, 0.049], [-1.742, -2.823, 0.962], [-1.786, -2.03, -0.228], [2.047, 4.376, -0.612], [2.593, 3.525, -2.056], [1.043, 4.364, -2.062], [-0.762, -0.086, -0.928], [-1.781, 1.583, 0.666], [1.799, -0.326, 0.686], [1.442, -2.653, 0.768], [-0.448, -3.616, -0.61], [-2.386, -3.692, 0.948], [-1.698, -2.247, 1.877]],
 "forces": [[0.005, 0.008, -0.019], [9.937, 18.714, -6.787], [-11.455, -21.481, 7.908], [1.131, 2.095, -0.753], [0.225, 0.245, -0.245], [-0.006, -0.064, 0.035], [0.071, 0.289, -0.119], [-0.006, -0.017, -0.001], [0.018, -0.02, -0.021], [0.004, 0.019, 0.017], [-0.008, 0.007, 0.002], [0.006, 0.017, -0.003], [-0.015, 0.017, 0.015], [0.015, 0.011, 0.007], [0.128, 0.214, -0.063], [-0.029, -0.029, 0.013], [-0.008, -0.04, 0.007], [-0.01, 0.01, 0.007], [0.001, 0.009, 0.01], [0.002, 0.003, 0.002], [-0.004, -0.006, -0.014]]}

**N#C[C@H]1COC(=O)[C@@H]1c1ccc([N+](=O)[O-])cc1**

Energy above the relaxed shape: 1.010 eV

{"atoms": ["N", "C", "C", "C", "O", "C", "O", "C", "C", "C", "C", "C", "N", "O", "O", "C", "C", "H", "H", "H", "H", "H", "H", "H", "H"],
 "positions": [[-0.898, -2.721, 2.557], [-0.029, -2.18, 2.02], [1.057, -1.52, 1.309], [2.318, -2.38, 1.186], [3.006, -1.847, 0.051], [2.145, -1.191, -0.77], [2.489, -0.687, -1.793], [0.743, -1.231, -0.167], [-0.1, -0.014, -0.409], [0.467, 1.261, -0.444], [-0.333, 2.382, -0.606], [-1.702, 2.204, -0.735], [-2.555, 3.388, -0.914], [-2.009, 4.482, -0.913], [-3.754, 3.205, -1.05], [-2.295, 0.954, -0.706], [-1.479, -0.157, -0.542], [1.295, -0.583, 1.814], [3.174, -2.288, 2.303], [2.066, -3.424, 0.998], [0.252, -2.109, -0.597], [1.538, 1.383, -0.365], [0.083, 3.375, -0.642], [-3.364, 0.864, -0.811], [-1.923, -1.144, -0.514]],
 "forces": [[0.06, 0.037, -0.044], [-0.069, -0.064, 0.06], [0.191, 0.042, 0.18], [2.419, 0.437, 2.903], [0.033, -0.163, 0.33], [-0.072, 0.084, -0.008], [0.004, -0.03, 0.027], [0.032, -0.025, -0.062], [0.013, 0.02, 0.007], [-0.004, -0.005, 0.008], [-0.002, -0.029, -0.003], [-0.007, 0.036, -0.003], [0.026, 0.05, 0.007], [-0.017, -0.05, -0.001], [-0.002, -0.01, 0.001], [-0.003, -0.009, -0.007], [-0.04, -0.048, 0.006], [-0.02, 0.002, -0.013], [-2.806, -0.348, -3.627], [0.231, 0.019, 0.238], [0.005, 0.01, 0.002], [0.009, 0.001, -0.003], [0.007, 0.017, -0.003], [0.0, 0.0, -0.002], [0.014, 0.027, 0.003]]}

**C=C(CO/C=C/N)N(C)C**

Energy above the relaxed shape: 0.905 eV

{"atoms": ["C", "C", "C", "O", "C", "C", "N", "N", "C", "C", "H", "H", "H", "H", "H", "H", "H", "H", "H", "H", "H", "H", "H", "H"],
 "positions": [[-0.013, -0.429, -2.513], [-0.263, 0.148, -1.324], [-0.305, -0.711, -0.095], [0.919, -0.573, 0.612], [1.004, -1.28, 1.776], [0.064, -2.059, 2.322], [0.231, -2.449, 3.606], [-0.571, 1.494, -1.145], [-0.071, 2.154, 0.051], [-0.475, 2.322, -2.326], [0.121, -1.497, -2.56], [0.051, 0.124, -3.436], [-0.442, -1.754, -0.386], [-1.138, -0.42, 0.552], [1.96, -1.12, 2.257], [-0.89, -2.225, 1.845], [1.112, -2.522, 3.99], [-0.023, -3.634, 3.586], [-0.283, 1.561, 0.935], [1.01, 2.325, 0.01], [-0.576, 3.113, 0.15], [-0.803, 3.328, -2.076], [-1.122, 1.931, -3.107], [0.549, 2.373, -2.719]],
 "forces": [[-0.013, 0.026, -0.002], [0.003, 0.002, -0.013], [0.057, 0.0, 0.047], [0.103, -0.034, -0.155], [-0.101, 0.205, -0.695], [0.836, 1.866, -2.006], [-3.962, -6.717, 1.635], [0.004, 0.007, -0.023], [-0.039, -0.002, 0.022], [0.01, -0.016, 0.026], [0.006, -0.02, -0.001], [0.002, 0.002, 0.001], [-0.001, -0.019, -0.016], [-0.017, 0.004, 0.02], [-0.05, 0.038, 0.033], [-0.017, -0.11, 0.229], [2.568, 0.625, 0.431], [0.58, 4.135, 0.497], [0.007, 0.013, -0.013], [0.024, 0.005, -0.002], [0.007, -0.014, -0.002], [-0.005, 0.01, 0.003], [-0.016, -0.01, -0.015], [0.01, 0.002, -0.001]]}

**C#CC/C=C/C=C/C=C/c1ccc(Cl)cc1**

Energy above the relaxed shape: 0.557 eV

{"atoms": ["C", "C", "C", "C", "C", "C", "C", "C", "C", "C", "C", "C", "C", "Cl", "C", "C", "H", "H", "H", "H", "H", "H", "H", "H", "H", "H", "H", "H", "H"],
 "positions": [[-4.467, 4.317, 1.612], [-3.664, 4.656, 0.823], [-2.687, 5.065, -0.209], [-1.66, 3.984, -0.53], [-1.599, 2.787, -0.014], [-0.614, 1.798, -0.403], [-0.525, 0.598, 0.162], [0.498, -0.414, -0.212], [0.489, -1.619, 0.364], [1.469, -2.711, 0.095], [2.574, -2.54, -0.756], [3.527, -3.563, -0.996], [3.279, -4.793, -0.397], [4.345, -6.036, -0.743], [2.172, -4.994, 0.418], [1.286, -3.969, 0.671], [-5.171, 4.033, 2.355], [-2.177, 5.943, 0.149], [-3.219, 5.334, -1.105], [-0.939, 4.257, -1.32], [-2.304, 2.449, 0.734], [0.141, 2.061, -1.122], [-1.267, 0.293, 0.936], [1.224, -0.181, -0.918], [-0.255, -1.89, 1.132], [2.747, -1.554, -1.164], [4.304, -3.402, -1.592], [2.022, -6.003, 0.868], [0.419, -4.11, 1.335]],
 "forces": [[-2.173, -0.911, 2.304], [2.436, 1.023, -2.655], [0.041, -1.144, 0.816], [-0.129, 2.25, -1.276], [0.114, -1.86, 0.593], [0.106, 0.59, 0.142], [0.225, -1.73, 0.389], [-2.339, 0.457, 1.784], [0.562, -1.383, 0.443], [-0.12, 0.447, -0.395], [0.738, -0.306, 0.213], [-4.705, 0.417, 2.804], [-0.564, 1.153, -0.159], [0.947, -1.385, -0.121], [0.049, -1.491, 0.564], [-0.66, 0.393, 0.408], [0.021, -0.002, -0.069], [0.254, 0.452, 0.043], [-0.199, 0.158, -0.424], [-0.361, -0.072, 0.477], [-0.161, 0.186, 0.111], [0.109, 0.247, -0.377], [0.659, 0.223, -0.638], [1.059, 0.59, -1.212], [0.248, 0.368, -0.485], [0.081, -0.064, -0.196], [3.12, 0.533, -2.3], [0.12, 0.983, -0.421], [0.518, -0.118, -0.363]]}

**C[Si](C)(C)COC(=O)OCC(F)(F)F**

Energy above the relaxed shape: 4.085 eV

{"atoms": ["C", "Si", "C", "C", "C", "O", "C", "O", "O", "C", "C", "F", "F", "F", "H", "H", "H", "H", "H", "H", "H", "H", "H", "H", "H", "H", "H"],
 "positions": [[0.939, 2.474, 1.018], [-0.477, 1.796, 0.147], [-0.024, 1.106, -1.483], [-1.92, 3.179, -0.129], [-1.135, 0.505, 1.327], [-0.234, -0.608, 1.496], [-0.405, -1.525, 0.725], [-1.212, -1.729, -0.245], [0.741, -2.469, 0.882], [0.591, -3.512, -0.074], [1.733, -3.214, -0.99], [3.075, -3.236, -0.512], [1.759, -4.479, -1.715], [1.578, -2.213, -1.751], [1.466, 3.335, 0.4], [1.684, 1.793, 1.096], [0.649, 2.924, 2.038], [0.666, 0.402, -1.251], [-0.753, 0.619, -1.955], [0.379, 1.806, -2.118], [-2.754, 2.75, -0.438], [-1.532, 4.033, -0.645], [-2.146, 3.509, 0.923], [-2.121, 0.026, 0.946], [-1.424, 0.836, 2.252], [1.038, -4.503, 0.583], [-0.283, -3.7, -0.432]],
 "forces": [[-0.337, 5.104, 0.093], [-2.552, 1.972, -0.955], [0.137, 1.611, 2.469], [4.747, 0.036, 4.234], [-2.692, -1.742, -2.794], [0.516, 3.656, 3.398], [0.203, -6.729, -7.1], [2.344, 1.158, 4.007], [-4.06, 2.189, 0.157], [9.302, -1.29, 6.395], [2.176, -5.712, -0.779], [-3.096, 0.871, -0.103], [-0.075, 2.201, -0.19], [0.113, 1.258, -1.101], [-1.239, -1.415, 1.178], [2.269, -2.316, 0.733], [0.58, -0.773, -1.494], [2.581, -2.276, 0.331], [-3.217, -1.81, -1.786], [1.055, 1.717, -1.325], [-3.632, -1.618, -2.061], [-0.083, 0.247, -0.601], [0.182, -0.001, -0.818], [1.515, 0.898, 0.229], [-0.028, 0.995, 2.5], [-1.532, 2.47, -2.051], [-5.178, -0.7, -2.567]]}

**N#C[C@](N)(O)C[N+](=O)[O-]**

Energy above the relaxed shape: 1.026 eV

{"atoms": ["N", "C", "C", "N", "O", "C", "N", "O", "O", "H", "H", "H", "H", "H"],
 "positions": [[-1.078, -2.468, 0.629], [-0.644, -1.397, 0.636], [-0.093, -0.016, 0.631], [0.874, 0.078, 1.686], [-1.117, 0.925, 0.813], [0.679, 0.217, -0.672], [-0.157, 0.1, -1.907], [0.367, -0.088, -2.818], [-1.372, 0.247, -1.811], [1.122, 1.052, 1.811], [0.47, -0.248, 2.554], [-1.682, 0.89, 0.029], [1.486, -0.497, -0.782], [1.073, 1.232, -0.675]],
 "forces": [[0.017, 0.019, 0.0], [-0.013, -0.036, -0.005], [0.085, 0.106, 0.001], [0.011, -0.042, 0.065], [0.03, -0.01, 0.06], [-0.207, 0.09, 0.806], [-6.851, 2.611, 12.798], [8.371, -2.99, -14.395], [-1.425, 0.284, 0.781], [-0.009, -0.007, 0.001], [0.004, 0.024, 0.006], [0.009, -0.035, -0.098], [-0.01, -0.026, -0.019], [-0.013, 0.012, -0.003]]}

**FC(F)(F)O[C@H]1C=C1S**

Energy above the relaxed shape: 3.221 eV

{"atoms": ["F", "C", "F", "F", "O", "C", "C", "C", "S", "H", "H", "H"],
 "positions": [[-0.015, 0.536, 2.337], [-0.732, -0.13, 1.595], [-1.471, 0.869, 0.87], [-1.629, -1.1, 2.196], [-0.062, -0.948, 0.586], [0.921, -0.28, -0.125], [1.197, -0.838, -1.268], [0.45, 0.084, -1.653], [-0.525, 1.178, -2.519], [1.67, 0.34, 0.533], [1.714, -1.778, -1.898], [-0.977, 1.996, -1.27]],
 "forces": [[2.01, 0.818, 3.151], [-3.773, -3.839, -6.168], [0.446, -2.143, 1.464], [2.429, 3.444, -1.007], [-1.821, 1.28, 4.006], [-0.533, 4.686, 4.698], [5.788, -9.179, -8.679], [-2.121, 3.96, 1.421], [-0.622, 1.355, 2.72], [-1.575, -1.047, -1.317], [-1.109, 2.35, 2.354], [0.88, -1.682, -2.642]]}